## Bond dissociation enthalpy by substituent (calculated, isolated molecules, 298.15 K, machine-learned potential, ±0.02 eV)

substituent	molecule	product	bond dissociation enthalpy (eV)
2-oxopropyl	CC(=O)CCOC(C)=O	[CH2]C(=O)OCCC(C)=O + [H]	4.271
4-chlorophenyl	CC(=O)OCc1ccc(Cl)cc1	[CH2]C(=O)OCc1ccc(Cl)cc1 + [H]	4.276
silyl	CC(=O)OC[SiH3]	[CH2]C(=O)OC[SiH3] + [H]	4.264
H	COC(C)=O	[CH2]C(=O)OC + [H]	4.271
trimethylsilyl	CC(=O)OC[Si](C)(C)C	[CH2]C(=O)OC[Si](C)(C)C + [H]	4.278
propargyl	C#CCCOC(C)=O	C#CCCOC([CH2])=O + [H]	4.272
methyl	CCOC(C)=O	[CH2]C(=O)OCC + [H]	4.271
carboxy	CC(=O)OCC(=O)O	[CH2]C(=O)OCC(=O)O + [H]	4.283
methoxycarbonyl	COC(=O)COC(C)=O	[CH2]C(=O)OCC(=O)OC + [H]	4.284
acetyl	CC(=O)COC(C)=O	[CH2]C(=O)OCC(C)=O + [H]	4.283
4-methoxyphenyl	COc1ccc(COC(C)=O)cc1	[CH2]C(=O)OCc1ccc(OC)cc1 + [H]	4.275
dimethylphosphino	CC(=O)OCP(C)C	[CH2]C(=O)OCP(C)C + [H]	4.268
2-hydroxyethyl	CC(=O)OCCCO	[CH2]C(=O)OCCCO + [H]	4.275
phenyl	CC(=O)OCc1ccccc1	[CH2]C(=O)OCc1ccccc1 + [H]	4.275
methoxy	COCOC(C)=O	[CH2]C(=O)OCOC + [H]	4.272
isopropenyl	C=C(C)COC(C)=O	[CH2]C(=O)OCC(=C)C + [H]	4.271
carboxymethyl	CC(=O)OCCC(=O)O	[CH2]C(=O)OCCC(=O)O + [H]	4.273
ethyl	CCCOC(C)=O	[CH2]C(=O)OCCC + [H]	4.279
bromo	CC(=O)OCBr	[CH2]C(=O)OCBr + [H]	4.188
4-methylphenyl	CC(=O)OCc1ccc(C)cc1	[CH2]C(=O)OCc1ccc(C)cc1 + [H]	4.275
allyl	C=CCCOC(C)=O	[CH2]C(=O)OCCC=C + [H]	4.277
cyanomethyl	CC(=O)OCCC#N	[CH2]C(=O)OCCC#N + [H]	4.277
4-aminophenyl	CC(=O)OCc1ccc(N)cc1	[CH2]C(=O)OCc1ccc(N)cc1 + [H]	4.275
dihydroxyboryl	CC(=O)OCB(O)O	[CH2]C(=O)OCB(O)O + [H]	4.261
methylthio	CSCOC(C)=O	[CH2]C(=O)OCSC + [H]	4.273
4-fluorophenyl	CC(=O)OCc1ccc(F)cc1	[CH2]C(=O)OCc1ccc(F)cc1 + [H]	4.276
cyclobutyl	CC(=O)OCC1CCC1	[CH2]C(=O)OCC1CCC1 + [H]	4.268
methoxymethyl	COCCOC(C)=O	[CH2]C(=O)OCCOC + [H]	4.289
4-(trifluoromethyl)phenyl	CC(=O)OCc1ccc(C(F)(F)F)cc1	[CH2]C(=O)OCc1ccc(C(F)(F)F)cc1 + [H]	4.275
nitro	CC(=O)OC[N+](=O)[O-]	[CH2]C(=O)OC[N+](=O)[O-] + [H]	4.286
carbamoyl	CC(=O)OCC(N)=O	[CH2]C(=O)OCC(N)=O + [H]	4.278
phenoxy	CC(=O)OCOc1ccccc1	[CH2]C(=O)OCOc1ccccc1 + [H]	4.278
methylsulfinyl	CC(=O)OCS(C)=O	[CH2]C(=O)OCS(C)=O + [H]	4.271
dimethylamino	CC(=O)OCN(C)C	[CH2]C(=O)OCN(C)C + [H]	4.258
4-cyanophenyl	CC(=O)OCc1ccc(C#N)cc1	[CH2]C(=O)OCc1ccc(C#N)cc1 + [H]	4.274
cyano	CC(=O)OCC#N	[CH2]C(=O)OCC#N + [H]	4.277
ethynyl	C#CCOC(C)=O	C#CCOC([CH2])=O + [H]	4.274
chloro	CC(=O)OCCl	[CH2]C(=O)OCCl + [H]	4.204
mercapto	CC(=O)OCS	[CH2]C(=O)OCS + [H]	4.272
vinyl	C=CCOC(C)=O	[CH2]C(=O)OCC=C + [H]	4.273